Calculated reaction energies (isolated molecules, 298.15 K, machine-learned potential, ±3 kJ/mol):

reaction	type	reaction enthalpy (kJ/mol)	Gibbs energy of reaction (kJ/mol)	log10 K
CC(=N)c1ccco1 + [H][H] (hydrogen) → CC(N)c1ccco1	hydrogenation of the C=N bond	-74.9	-38.9	6.8
CC(=N)c1ccco1 + O[N+](=O)[O-] (nitric acid) → CC(=N)c1occc1[N+](=O)[O-] + O (water)	nitration of the aromatic ring with nitric acid	-95.4	-88.5	15.5
CC(=N)c1ccco1 + O[N+](=O)[O-] (nitric acid) → CC(=N)c1cc([N+](=O)[O-])co1 + O (water)	nitration of the aromatic ring with nitric acid	-109.1	-104.2	18.3
CC(=N)c1ccco1 + C (methane) → CC (ethane) + N=Cc1ccco1	exchange of groups with methane	35.8	32.8	-5.7
CC(=N)c1cccs1 + ClCl (chlorine) → CC(=N)c1sccc1Cl + Cl (hydrogen chloride)	chlorination of the aromatic ring	-109.3	-106.0	18.6
CC(=N)c1cccs1 + C (methane) → CC=N + Cc1cccs1 (2-methylthiophene)	exchange of groups with methane	43.6	32.7	-5.7
CC(=N)c1cccs1 + O[N+](=O)[O-] (nitric acid) → CC(=N)c1sccc1[N+](=O)[O-] + O (water)	nitration of the aromatic ring with nitric acid	-97.4	-91.8	16.1
CC(=N)c1cccs1 + O[N+](=O)[O-] (nitric acid) → CC(=N)c1cc([N+](=O)[O-])cs1 + O (water)	nitration of the aromatic ring with nitric acid	-122.6	-117.4	20.6
CC(=O)CC(=N)C1CCC1 + [H][H] (hydrogen) → CCCCC(=N)CC(C)=O	opening of the four-membered ring with hydrogen	-138.7	-108.7	19.0
CC(=O)CC(=N)C1CCC1 + ClCl (chlorine) → CC(=O)C(Cl)C(=N)C1CCC1 + Cl (hydrogen chloride)	chlorination of a saturated carbon	-111.9	-108.8	19.1
CC(=O)CC(=N)C1CCC1 + C#N (hydrogen cyanide) → CC(O)(C#N)CC(=N)C1CCC1	addition of hydrogen cyanide to the carbonyl group	-63.8	-11.8	2.1
CC(=O)CC(=N)C1CCC1 + CO (methanol) → COC(C)(O)CC(=N)C1CCC1	addition of methanol to the carbonyl group	-51.9	7.4	-1.3
CC(=O)CCC(=N)N + ClCl (chlorine) → CC(=O)C(Cl)CC(=N)N + Cl (hydrogen chloride)	chlorination of a saturated carbon	-118.0	-116.3	20.4
CC(=O)CCC(=N)N + [H][H] (hydrogen) → CC(O)CCC(=N)N	hydrogenation of the C=O bond	-55.2	-16.3	2.9
CC(=O)CCC(=N)N + C (methane) → CC(=N)N + CCC(C)=O (2-butanone)	exchange of groups with methane	15.9	2.2	-0.4
CC(=O)CCC(=N)N + CN (methylamine) → CN=C(C)CCC(=N)N + O (water)	imine formation with methylamine	-1.3	3.4	-0.6
CC(=O)CCC=N + NO (hydroxylamine) → CC(CCC=N)=NO + O (water)	oxime formation	-36.0	-30.1	5.3
CC(=O)CCC=N + ClCl (chlorine) → N=CCCC(=O)CCl + Cl (hydrogen chloride)	chlorination of a saturated carbon	-107.4	-104.7	18.3
CC(=O)CCC=N + O (water) → CC(O)(O)CCC=N	hydration of the carbonyl group	-28.0	24.5	-4.3
CC(=O)CCC=N + CN (methylamine) → CN=C(C)CCC=N + O (water)	imine formation with methylamine	11.1	11.8	-2.1
CC(=O)NCC(=N)N(C)C + O (water) → CC(=O)O (acetic acid) + CN(C)C(=N)CN	hydrolysis of the C(=O)-N bond	28.9	24.6	-4.3
CC(=O)NCC(=N)N(C)C + [H][H] (hydrogen) → CC(=O)NCC(N)N(C)C	hydrogenation of the C=N bond	-52.1	-15.0	2.6
CC(=O)NCC(=N)N(C)C + ClCl (chlorine) → CC(=O)NC(Cl)C(=N)N(C)C + Cl (hydrogen chloride)	chlorination of a saturated carbon	-121.8	-119.5	20.9
CC(=O)NCC(=N)N(C)C + ClCl (chlorine) → CN(C)C(=N)CNC(=O)CCl + Cl (hydrogen chloride)	chlorination of a saturated carbon	-110.9	-106.2	18.6
CC(=O)NCC(=N)O + C (methane) → CC (ethane) + N=C(O)CNC=O	exchange of groups with methane	40.3	39.5	-6.9
CC(=O)NCC(=N)O + O (water) → CC(=O)O (acetic acid) + N=C(O)CN	hydrolysis of the C(=O)-N bond	25.7	17.9	-3.1
CC(=O)NCC(=N)O + ClCl (chlorine) → N=C(O)CNC(=O)CCl + Cl (hydrogen chloride)	chlorination of a saturated carbon	-108.8	-104.3	18.3
CC(=O)NCC(=N)O + C (methane) → CC(=N)O + CNC(C)=O (N-methylacetamide)	exchange of groups with methane	21.4	5.3	-0.9
CC(=O)NCC(=N)[SiH3] + O (water) → CC(=O)O (acetic acid) + N=C([SiH3])CN	hydrolysis of the C(=O)-N bond	27.3	24.3	-4.3
CC(=O)NCC(=N)[SiH3] + C (methane) → CCNC(C)=O + N=C[SiH3]	exchange of groups with methane	42.3	33.4	-5.9
CC(=O)NCC(=N)[SiH3] + ClCl (chlorine) → CC(=O)NC(Cl)C(=N)[SiH3] + Cl (hydrogen chloride)	chlorination of a saturated carbon	-126.9	-123.0	21.6
CC(=O)NCC(=N)[SiH3] + [H][H] (hydrogen) → CC(=O)NCC(N)[SiH3]	hydrogenation of the C=N bond	-89.4	-52.3	9.2